Computed conformers (gas phase, atoms numbered as in the SMILES, hydrogens last, ±0.004 eV)

C=CC/C=C/Cc1ccccc1

conformer: shape | energy above the lowest (eV)
1: C1-C2-C3-C4 117°; C2-C3-C4-C5 116°; C4-C5-C6-C7 118°; C5-C6-C7-C8 118° | 0.000
2: C1-C2-C3-C4 -7°; C2-C3-C4-C5 117°; C4-C5-C6-C7 1°; C5-C6-C7-C8 87° | 0.002
3: C1-C2-C3-C4 119°; C2-C3-C4-C5 116°; C4-C5-C6-C7 -1°; C5-C6-C7-C8 89° | 0.005
4: C1-C2-C3-C4 -10°; C2-C3-C4-C5 118°; C4-C5-C6-C7 120°; C5-C6-C7-C8 -31° | 0.009
5: C1-C2-C3-C4 117°; C2-C3-C4-C5 116°; C4-C5-C6-C7 -120°; C5-C6-C7-C8 -99° | 0.010

C=CC/C=C/OC(F)(F)F

1: C1-C2-C3-C4 118°; C2-C3-C4-C5 117°; C4-C5-O6-C7 177°; C5-O6-C7-F8 60° | 0.000
2: C1-C2-C3-C4 -9°; C2-C3-C4-C5 117°; C4-C5-O6-C7 176°; C5-O6-C7-F8 60° | 0.001
3: C1-C2-C3-C4 115°; C2-C3-C4-C5 -13°; C4-C5-O6-C7 -177°; C5-O6-C7-F8 -180° | 0.003
4: C1-C2-C3-C4 120°; C2-C3-C4-C5 -119°; C4-C5-O6-C7 -175°; C5-O6-C7-F8 180° | 0.022
5: C1-C2-C3-C4 -9°; C2-C3-C4-C5 116°; C4-C5-O6-C7 1°; C5-O6-C7-F8 60° | 0.044